Relaxed molecules: calculated positions (Å); atoms in the order of the SMILES, hydrogens last

CC(=O)CCC(=O)/N=C/C#N

Angles: C1–C2–O3 122°, C1–C2–C4 117°, O3–C2–C4 121°, C2–C4–C5 111°, C4–C5–C6 110°, C5–C6–O7 124°, C5–C6–N8 114°, O7–C6–N8 122°, C6–N8–C9 117°, N8–C9–C10 119°, C9–C10–N11 177°

atom  x (Å)  y (Å)  z (Å)
C1    1.33   -2.58  -0.66
C2    0.55   -1.33  -0.38
O3    0.64   -0.35  -1.09
C4    -0.38  -1.35  0.81
C5    -1.20  -0.08  0.89
C6    -0.30  1.12   1.04
O7    0.70   1.13   1.72
N8    -0.77  2.28   0.39
C9    -0.10  2.69   -0.61
C10   -0.52  3.89   -1.30
N11   -0.81  4.84   -1.89
H12   1.85   -2.91  0.24
H13   2.04   -2.41  -1.46
H14   0.65   -3.39  -0.94
H15   0.24   -1.46  1.71
H16   -1.01  -2.23  0.76
H17   -1.82  0.04   0.01
H18   -1.86  -0.10  1.76
H19   0.78   2.19   -1.00

C=C/C=C(/C(=O)Br)c1ccncc1

Angles: C1–C2–C3 121°, C2–C3–C4 125°, C3–C4–C5 121°, C3–C4–C8 124°, C5–C4–C8 115°, C4–C5–O6 125°, C4–C5–Br7 117°, O6–C5–Br7 118°, C4–C8–C9 122°, C4–C8–C13 121°, C9–C8–C13 117°, C8–C9–C10 119°, C9–C10–N11 124°, C10–N11–C12 117°, N11–C12–C13 124°, C8–C13–C12 119°

atom  x (Å)  y (Å)  z (Å)
C1    2.63   -1.27  1.95
C2    1.65   -0.84  1.13
C3    1.33   0.57   1.01
C4    0.33   1.08   0.26
C5    0.13   2.54   0.13
O6    -0.70  3.06   -0.54
Br7   1.33   3.70   1.18
C8    -0.64  0.25   -0.48
C9    -0.84  0.40   -1.85
C10   -1.76  -0.43  -2.49
N11   -2.48  -1.36  -1.86
C12   -2.29  -1.49  -0.55
C13   -1.40  -0.72  0.18
H14   3.20   -0.57  2.55
H15   2.87   -2.32  2.03
H16   1.09   -1.55  0.54
H17   1.98   1.25   1.55
H18   -0.30  1.14   -2.41
H19   -1.93  -0.33  -3.55
H20   -2.89  -2.25  -0.05
H21   -1.30  -0.86  1.25